Calculated conformers (isolated molecules, atoms numbered as in the SMILES, hydrogens last, machine-learned potential, ±0.1 kcal/mol):

C[C@@H]1CO[C@@H](C(C)(C)C)C1:

| conformer | shape | relative energy (kcal/mol) |
| --- | --- | --- |
| 1 | O4-C5-C6-C7 64° | 0.00 |
| 2 | O4-C5-C6-C7 -61° | 0.23 |

C[C@@H]1CO[C@H](C2CC2)C1:

| conformer | shape | relative energy (kcal/mol) |
| --- | --- | --- |
| 1 | O4-C5-C6-C7 -39° | 0.00 |
| 2 | O4-C5-C6-C7 152° | 0.30 |
| 3 | O4-C5-C6-C7 -148° | 1.53 |

C[C@@H]1CO[C@@H](C=O)C1:

| conformer | shape | relative energy (kcal/mol) |
| --- | --- | --- |
| 1 | O4-C5-C6-O7 155° | 0.00 |
| 2 | O4-C5-C6-O7 149° | 0.73 |
| 3 | O4-C5-C6-O7 17° | 1.52 |
| 4 | O4-C5-C6-O7 10° | 1.96 |

C[C@@H]1CO[C@H](CO)C1:

| conformer | shape | relative energy (kcal/mol) |
| --- | --- | --- |
| 1 | O4-C5-C6-O7 -57°; C5-C6-O7-H18 55° | 0.00 |
| 2 | O4-C5-C6-O7 -58°; C5-C6-O7-H18 53° | 0.28 |
| 3 | O4-C5-C6-O7 58°; C5-C6-O7-H18 -49° | 0.29 |
| 4 | O4-C5-C6-O7 59°; C5-C6-O7-H18 -51° | 0.69 |
| 5 | O4-C5-C6-O7 177°; C5-C6-O7-H18 -173° | 2.62 |